**Conformers (calculated, isolated molecules, atoms numbered as in the SMILES, hydrogens last, ±0.4 kJ/mol)**

**CC[C@@H]1C[C@H]1CN**

conformer: shape | ΔE (kJ/mol)
1: C1-C2-C3-C4 153°; C4-C5-C6-N7 155°; C5-C6-N7-H19 -179° | 0.00
2: C1-C2-C3-C4 153°; C4-C5-C6-N7 151°; C5-C6-N7-H19 -53° | 0.43
3: C1-C2-C3-C4 154°; C4-C5-C6-N7 -84°; C5-C6-N7-H19 61° | 1.40
4: C1-C2-C3-C4 -82°; C4-C5-C6-N7 -80°; C5-C6-N7-H19 -62° | 1.60
5: C1-C2-C3-C4 -83°; C4-C5-C6-N7 -85°; C5-C6-N7-H19 61° | 1.75

**CC[C@@H]1C[C@@H]1OC**

1: C1-C2-C3-C4 152°; C4-C5-O6-C7 81° | 0.00
2: C1-C2-C3-C4 -78°; C4-C5-O6-C7 -156° | 1.05
3: C1-C2-C3-C4 -83°; C4-C5-O6-C7 81° | 1.43
4: C1-C2-C3-C4 173°; C4-C5-O6-C7 -160° | 3.44